# Computed isomers (gas phase, 298.15 K, ±0.3 kcal/mol)

## C13H26N2O2Si

isomer: relative enthalpy (kcal/mol)
C[Si](C)(C[N+](=O)[O-])[C@@H]1CCCN[C@H]2CCCC[C@H]21: 0.0
C[Si](C)(C[N+](=O)[O-])[C@@H]1CCCN[C@@H]2CCCC[C@H]12: 1.1
C[Si](C)(C[N+](=O)[O-])[C@@H]1CCCN[C@H]2CCCC[C@@H]21: 1.1
C[Si](C)(C[N+](=O)[O-])[C@@H]1CCCN[C@@H]2CCCC[C@@H]12: 1.3

## C18H32O4S

C=COCC[C@@]1(OC)O[C@@H](CC)CS[C@@H]2[C@H]1CCC[C@H]2OCC: 0.0
C=COCC[C@@]1(OC)O[C@@H](CC)CS[C@H]2[C@@H](OCC)CCC[C@@H]21: 3.3
C=COCC[C@@]1(OC)O[C@@H](CC)CS[C@@H]2[C@H](OCC)CCC[C@@H]21: 5.2
C=COCC[C@@]1(OC)O[C@H](CC)CS[C@@H]2[C@@H](OCC)CCC[C@H]21: 5.2